Computed electron affinities of radicals (isolated molecules, 298.15 K, from a machine-learned potential, ±0.02 eV)

radical	anion	electron affinity (eV)
[O]C(=O)C1COC(c2ccccc2)C1	O=C([O-])C1COC(c2ccccc2)C1	3.728
O=C(O)[C]1COC(c2ccccc2)C1	O=C(O)[C-]1COC(c2ccccc2)C1	1.892
[NH]C(=O)N1CCCOC1	[NH-]C(=O)N1CCCOC1	2.747
CO[C](N)C(=O)OCOC(C)=O	CO[C-](N)C(=O)OCOC(C)=O	1.252
COC([NH])C(=O)OCOC(C)=O	COC([NH-])C(=O)OCOC(C)=O	1.898
[CH2]C(=O)OCOC(=O)C(N)OC	[CH2-]C(=O)OCOC(=O)C(N)OC	2.392
[C]#CCNC(=O)c1cccc(C(F)(F)F)c1	[C-]#CCNC(=O)c1cccc(C(F)(F)F)c1	3.556
C#CC[N]C(=O)c1cccc(C(F)(F)F)c1	C#CC[N-]C(=O)c1cccc(C(F)(F)F)c1	3.480
COCCOC([O])=O	COCCOC(=O)[O-]	3.795
[C]#CCNC(=O)c1cccc(C2CC2)c1	[C-]#CCNC(=O)c1cccc(C2CC2)c1	3.390
C#CC[N]C(=O)c1cccc(C2CC2)c1	C#CC[N-]C(=O)c1cccc(C2CC2)c1	3.174
FC(F)C(Br)C[S]	FC(F)C(Br)C[S-]	2.823